# Calculated conformers (isolated molecules, atoms numbered as in the SMILES, hydrogens last, machine-learned potential, ±0.004 eV)

## O[C@H](c1c[nH]c2cnccc12)[C@H]1CCCCNC1

conformer	shape	energy above the lowest (eV)
1	H19-O1-C2-C3 -45°; O1-C2-C3-C4 126°; O1-C2-C12-C13 -174°	0.000
2	H19-O1-C2-C3 -177°; O1-C2-C3-C4 -8°; O1-C2-C12-C13 -61°	0.006
3	H19-O1-C2-C3 -51°; O1-C2-C3-C4 -35°; O1-C2-C12-C13 65°	0.010
4	H19-O1-C2-C3 -46°; O1-C2-C3-C4 127°; O1-C2-C12-C13 174°	0.017
5	H19-O1-C2-C3 -48°; O1-C2-C3-C4 143°; O1-C2-C12-C13 67°	0.034

## O[C@H](c1c[nH]c2cnccc12)[C@@H]1CCCCNC1

conformer	shape	energy above the lowest (eV)
1	H19-O1-C2-C3 -51°; O1-C2-C3-C4 -34°; O1-C2-C12-C13 -165°	0.000
2	H19-O1-C2-C3 -62°; O1-C2-C3-C4 -16°; O1-C2-C12-C13 67°	0.001
3	H19-O1-C2-C3 -44°; O1-C2-C3-C4 128°; O1-C2-C12-C13 -58°	0.016
4	H19-O1-C2-C3 -53°; O1-C2-C3-C4 -32°; O1-C2-C12-C13 -177°	0.072

## O[C@H](c1c[nH]cn1)C(F)(F)F

conformer	shape	energy above the lowest (eV)
1	H12-O1-C2-C3 19°; O1-C2-C3-C4 165°; O1-C2-C8-F9 -57°; hydrogen bond O1-H···N7 2.06 Å	0.000
2	H12-O1-C2-C3 178°; O1-C2-C3-C4 -32°; O1-C2-C8-F9 -177°	0.098
3	H12-O1-C2-C3 39°; O1-C2-C3-C4 -87°; O1-C2-C8-F9 63°	0.120

16
O[C@H](c1c[nH]cn1)C(F)(F)F conformer 1, 0.000 eV
O 1.5491 -1.7272 -0.0170
C 1.3020 -0.3538 0.0402
C -0.1315 -0.0772 0.3830
C -0.7492 1.0668 0.8000
N -2.0755 0.7309 0.9228
C -2.2008 -0.5760 0.5850
N -1.0441 -1.0958 0.2515
C 1.6686 0.2834 -1.2978
F 2.9398 0.0443 -1.6129
F 0.9087 -0.1632 -2.2958
F 1.5160 1.6168 -1.2335
H 0.6861 -2.1516 -0.1175
H 1.9721 0.0992 0.7731
H -0.3818 2.0556 1.0004
H -2.8160 1.3409 1.2163
H -3.1435 -1.0930 0.6021

16
O[C@H](c1c[nH]cn1)C(F)(F)F conformer 2, 0.098 eV
O -1.6759 1.2865 -0.4008
C -0.9741 0.5228 0.5536
C 0.3997 0.2666 0.0426
C 0.7933 0.1136 -1.2567
N 2.1458 -0.1053 -1.1920
C 2.5021 -0.0757 0.1193
N 1.4707 0.1488 0.8963
C -1.7338 -0.7754 0.8085
F -1.1548 -1.5041 1.7571
F -2.9851 -0.4924 1.2200
F -1.8439 -1.5272 -0.2848
H -2.5697 1.4275 -0.0782
H -0.9003 1.0259 1.5209
H 0.2483 0.1508 -2.1803
H 2.7606 -0.2464 -1.9715
H 3.5170 -0.2161 0.4461

16
O[C@H](c1c[nH]cn1)C(F)(F)F conformer 3, 0.120 eV
O -1.3904 1.6876 0.7313
C -0.2257 0.9173 0.9374
C 0.2624 0.2385 -0.2983
C -0.0914 -0.9741 -0.8300
N 0.6119 -1.0695 -2.0029
C 1.3497 0.0646 -2.1290
N 1.1630 0.8785 -1.1211
C -0.4722 -0.0614 2.0777
F -1.4435 -0.9401 1.7760
F -0.8443 0.5724 3.1857
F 0.6286 -0.7630 2.3617
H -1.9540 1.2081 0.1196
H 0.5472 1.6022 1.2816
H -0.7423 -1.7544 -0.4840
H 0.6008 -1.8459 -2.6379
H 2.0002 0.2393 -2.9678

## O[C@H](c1c[nH]cn1)[C@H]1CCCCc2[nH]nnc21

conformer	shape	energy above the lowest (eV)
1	H18-O1-C2-C3 12°; O1-C2-C3-C4 161°; O1-C2-C8-C9 69°; hydrogen bond O1-H···N7 2.03 Å	0.000
2	H18-O1-C2-C3 65°; O1-C2-C3-C4 9°; O1-C2-C8-C9 -70°; hydrogen bond O1-H···N16 2.02 Å	0.012
3	H18-O1-C2-C3 15°; O1-C2-C3-C4 159°; O1-C2-C8-C9 67°; hydrogen bond O1-H···N7 2.06 Å	0.052
4	H18-O1-C2-C3 179°; O1-C2-C3-C4 -21°; O1-C2-C8-C9 178°; hydrogen bond O1-H···N16 1.91 Å	0.061
5	H18-O1-C2-C3 156°; O1-C2-C3-C4 -22°; O1-C2-C8-C9 172°; hydrogen bond O1-H···N16 2.03 Å	0.066

## O[C@H](c1c[nH]cn1)[C@@H]1CCCCc2[nH]nnc21

conformer	shape	energy above the lowest (eV)
1	H18-O1-C2-C3 -165°; O1-C2-C3-C4 8°; O1-C2-C8-C9 63°; hydrogen bond O1-H···N16 2.23 Å	0.000
2	H18-O1-C2-C3 24°; O1-C2-C3-C4 150°; O1-C2-C8-C9 -45°; hydrogen bond O1-H···N7 2.05 Å	0.010
3	H18-O1-C2-C3 74°; O1-C2-C3-C4 -33°; O1-C2-C8-C9 -174°; hydrogen bond O1-H···N16 1.97 Å	0.014
4	H18-O1-C2-C3 95°; O1-C2-C3-C4 -33°; O1-C2-C8-C9 -160°; hydrogen bond O1-H···N16 2.10 Å	0.045

## O[C@H](c1c[nH]nn1)[C@H]1CS[C@H]2C[C@H]3CN[C@H]3CCC[C@@H]12

conformer	shape	energy above the lowest (eV)
1	H21-O1-C2-C3 38°; O1-C2-C3-C4 135°; O1-C2-C8-C9 -175°	0.000
2	H21-O1-C2-C3 -74°; O1-C2-C3-C4 -14°; O1-C2-C8-C9 -48°	0.005
3	H21-O1-C2-C3 -58°; O1-C2-C3-C4 -47°; O1-C2-C8-C9 -178°	0.019
4	H21-O1-C2-C3 179°; O1-C2-C3-C4 87°; O1-C2-C8-C9 -177°	0.031
5	H21-O1-C2-C3 -56°; O1-C2-C3-C4 -43°; O1-C2-C8-C9 65°	0.036